Electron affinities of radicals (computed, isolated molecules, 298.15 K, from a machine-learned potential, ±1.9 kJ/mol):

radical,anion,electron affinity (kJ/mol)
CC(C[S])C[N+](=O)[O-],CC(C[S-])C[N+](=O)[O-],249
C=CC([O])C(F)F,C=CC([O-])C(F)F,258